## Deprotonation enthalpies of O=[N+]([O-])CC=CCP(=O)(O)O (calculated, isolated molecules, 298.15 K, from a machine-learned potential, ±0.5 kcal/mol)

| ion formed | atom | deprotonation enthalpy (kcal/mol) |
| --- | --- | --- |
| O=[N+]([O-])CC=CCP(=O)([O-])O | O | 322.3 |
| O=[N+]([O-])[CH-]C=CCP(=O)(O)O | C | 328.6 |